## Calculated geometry (gas phase, Å, at the energy minimum)

### COC(=O)c1cccc(C(=O)NCCl)c1, C10H10ClNO3

25
COC(=O)c1cccc(C(=O)NCCl)c1 C10H10ClNO3
O 1.883 2.379 1.751
H -1.975 -3.796 -2.489
C 3.234 2.646 2.148
Cl -0.020 -3.469 -3.761
H -0.494 2.747 1.627
H 3.199 3.595 2.670
C 0.309 1.009 0.669
C -1.268 -0.390 -0.504
C -0.930 -3.711 -2.220
C -1.641 -1.569 -1.344
H -3.295 0.272 -0.491
H -0.547 -4.629 -1.792
H -2.820 2.279 0.901
C 0.034 -0.123 -0.096
O 2.630 0.486 0.806
C -2.020 1.610 0.621
O -2.676 -1.601 -1.980
C 1.724 1.239 1.067
H 0.872 -0.748 -0.372
N -0.770 -2.628 -1.322
H 0.109 -2.529 -0.848
C -0.718 1.875 1.032
H 3.596 1.858 2.802
C -2.293 0.488 -0.149
H 3.876 2.709 1.274

Rotational constants (GHz): 0.920, 0.247, 0.201

### NS(=O)(=O)c1cc2ccc3c(c2cc1NCc1nccnn1)NC3, C15H14N6O2S

38
NS(=O)(=O)c1cc2ccc3c(c2cc1NCc1nccnn1)NC3 C15H14N6O2S
C -0.611 -2.600 -1.507
H -0.097 -2.016 -3.481
H 0.964 -4.968 0.025
N -1.836 -2.662 -0.994
C -0.636 2.924 3.073
N -3.128 1.144 1.480
H 2.317 0.883 -3.409
O 4.313 1.528 -0.815
H 1.445 3.206 2.659
N 3.077 1.352 -2.931
C -3.233 1.912 2.780
C 0.528 2.716 2.359
C -1.757 2.225 2.617
H -1.345 -5.121 1.063
C -0.337 -1.531 -2.536
C 0.672 0.120 -1.046
H 2.684 2.170 0.813
H -3.475 1.280 3.632
N -2.092 -3.585 -0.063
H -1.234 -0.934 -2.680
C 1.780 1.660 0.509
S 3.350 0.698 -1.456
C 0.576 1.858 1.225
N 0.787 -0.685 -2.184
H 1.666 -1.191 -2.195
H -0.653 3.575 3.935
C -1.108 -4.391 0.303
N 0.424 -3.395 -1.190
C -1.730 1.419 1.509
C -0.516 0.319 -0.378
C 1.827 0.831 -0.582
C 0.164 -4.301 -0.267
H -1.420 -0.186 -0.686
H -3.929 2.744 2.712
H 2.944 2.353 -2.880
O 3.597 -0.692 -1.683
C -0.580 1.173 0.746
H -3.399 0.169 1.525

Rotational constants (GHz): 0.237, 0.216, 0.127

### NCCCCCCCl, C6H14ClN

22
NCCCCCCCl C6H14ClN
H 4.060 -0.562 1.098
H 1.413 1.497 -0.306
C 0.250 -0.186 0.352
H 0.603 1.748 1.226
Cl -2.990 0.126 -2.951
C 2.426 0.642 1.379
H 2.167 0.113 2.299
H -3.776 0.108 -0.746
H 0.801 -0.918 -0.241
H -0.001 -0.679 1.297
H -0.780 0.731 -1.297
H -2.149 -1.522 0.235
H -1.374 -1.685 -1.332
C 1.150 1.007 0.638
H -3.853 -1.492 -1.503
N 3.254 -0.255 0.571
C -1.912 -0.986 -0.689
H -1.592 0.921 0.244
C -3.228 -0.620 -1.339
H 3.610 0.240 -0.237
C -1.029 0.211 -0.370
H 2.947 1.561 1.672

Rotational constants (GHz): 4.418, 0.474, 0.462

### C#CCC/C(=N/Cc1ccc(OC)cc1)OC, C14H17NO2

34
C#CCC/C(=N/Cc1ccc(OC)cc1)OC C14H17NO2
H -6.122 -3.437 0.142
H 1.986 -1.876 1.299
C 2.126 2.243 -0.470
C 1.796 1.342 0.529
H 3.198 3.202 -4.565
C 1.713 -0.027 0.268
C -3.935 -2.901 0.407
H -2.372 1.578 1.711
H 2.490 0.051 -3.039
C 2.297 0.428 -2.047
O 2.690 2.748 -2.679
N -0.036 -1.503 1.135
C 2.375 1.789 -1.765
H 2.098 1.813 -4.435
H -1.410 2.047 3.122
C 2.964 2.310 -3.994
C -2.534 -2.528 0.596
C -1.848 1.208 2.591
C 1.327 -1.010 1.343
H -2.008 -3.310 1.140
H -2.549 0.696 3.248
O -0.756 0.372 2.229
H 1.908 -1.520 -1.250
C -2.420 -1.209 1.353
H 1.442 -0.543 2.323
C -5.100 -3.180 0.272
C -0.993 -0.792 1.560
H -2.920 -1.298 2.320
H -2.035 -2.440 -0.368
H 2.197 3.303 -0.270
H 3.818 1.631 -4.014
H -2.954 -0.429 0.806
C 1.968 -0.463 -1.027
H 1.597 1.702 1.530

Rotational constants (GHz): 0.775, 0.203, 0.186

### C#CCC/C(=N\Cc1ccc(OC)cc1)OC, C14H17NO2

34
C#CCC/C(=N\Cc1ccc(OC)cc1)OC C14H17NO2
H 0.339 -3.423 0.387
H -2.982 -0.831 1.157
H -0.065 2.230 0.112
H 4.744 1.582 -1.895
C -2.478 1.819 -2.444
C 1.947 1.629 -0.289
C -0.033 -2.461 0.711
H 1.896 -1.615 1.063
C -3.576 -3.094 0.282
H 0.692 3.027 -1.268
C 4.173 1.370 -0.998
C -1.415 -2.250 0.726
C 1.293 0.912 1.851
O 2.845 1.803 -1.283
H -3.967 -2.881 1.279
C 0.338 -0.203 1.503
H -3.839 -2.278 -0.393
C -1.920 -1.024 1.142
C -0.042 1.043 -1.690
H -1.439 0.942 1.831
H -3.446 2.131 -2.746
C 0.827 -1.450 1.095
C -1.377 1.454 -2.114
H 0.724 1.824 2.050
H -0.107 0.077 -1.186
C 0.588 2.078 -0.743
H 0.599 0.918 -2.562
C -1.035 -0.015 1.526
H 4.575 1.911 -0.145
H 1.830 0.669 2.768
H 4.188 0.306 -0.773
O -2.177 -3.298 0.314
N 2.305 1.121 0.817
H -4.005 -4.021 -0.083

Rotational constants (GHz): 0.676, 0.303, 0.246